Distorted molecules, computed forces (eV/Å, ±0.009) and positions (Å). Atoms in the order of the SMILES, hydrogens last

## COc1ccc(C[C@@](N)(O)C(F)F)cc1

Energy above the relaxed shape: 2.881 eV

atom  Fx (eV/Å)  Fy (eV/Å)  Fz (eV/Å)  x (Å)   y (Å)   z (Å)
C1    -0.098     0.070      0.211      -4.714  0.517   0.333
O2    0.280      0.107      0.647      -3.898  0.053   -0.725
C3    -1.824     -1.572     -7.587     -2.588  -0.173  -0.436
C4    -0.294     -0.299     -1.404     -1.804  -0.635  -1.493
C5    0.133      -0.065     -0.140     -0.459  -0.896  -1.293
C6    1.536      -0.366     -0.091     0.139   -0.707  -0.044
C7    0.038      -0.075     -0.174     1.609   -0.963  0.150
C8    0.025      -0.009     0.001      2.451   0.319   0.082
N9    0.024      0.035      -0.002     2.201   1.016   -1.136
O10   -0.033     0.004      0.007      2.193   1.160   1.199
C11   0.001      0.010      -0.005     3.929   -0.059  0.082
F12   0.001      0.010      0.004      4.701   1.044   -0.047
F13   -0.005     -0.003     0.009      4.248   -0.626  1.281
C14   6.905      -1.715     -0.379     -0.657  -0.248  0.998
C15   -8.070     5.014      11.915     -1.837  -0.086  0.566
H16   -0.029     -0.034     0.021      -4.367  1.482   0.705
H17   0.017      -0.011     -0.045     -5.710  0.625   -0.083
H18   -0.013     0.052      -0.007     -4.739  -0.200  1.155
H19   0.101      -0.072     -0.188     -2.268  -0.786  -2.457
H20   -0.017     0.013      0.031      0.141   -1.253  -2.121
H21   -0.008     0.000      0.016      1.789   -1.431  1.118
H22   0.042      -0.005     -0.003     1.963   -1.651  -0.619
H23   -0.011     -0.007     -0.011     1.212   1.211   -1.225
H24   -0.012     -0.022     0.002      2.700   1.896   -1.134
H25   0.017      0.000      0.004      2.569   0.749   1.983
H26   -0.004     -0.016     -0.005     4.184   -0.756  -0.713
H27   -0.537     0.132      -0.014     -0.219  -0.087  1.973
H28   1.834      -1.175     -2.810     -2.597  0.377   1.650

## C[S@@](=O)/C=C(\O)CCc1ccccc1

Energy above the relaxed shape: 0.263 eV

atom  Fx (eV/Å)  Fy (eV/Å)  Fz (eV/Å)  x (Å)   y (Å)   z (Å)
C1    -0.006     0.000      -0.041     0.411   2.880   0.740
S2    -0.171     -0.196     0.593      -1.304  3.013   0.223
O3    -0.045     -0.327     0.031      -1.257  3.366   -1.239
C4    1.578      1.290      -6.180     -1.745  1.282   0.395
C5    -0.228     0.495      1.881      -1.725  0.501   -0.760
O6    -0.047     0.135      0.432      -1.391  0.882   -1.999
C7    0.001      -0.059     -0.087     -2.069  -0.950  -0.673
C8    -0.005     -0.027     0.023      -0.888  -1.829  -1.119
C9    0.007      0.008      -0.035     0.344   -1.572  -0.296
C10   -0.010     -0.015     0.000      0.475   -2.123  0.979
C11   0.018      0.026      0.020      1.588   -1.847  1.765
C12   0.011      -0.024     0.018      2.589   -1.008  1.285
C13   -0.012     0.010      -0.028     2.472   -0.456  0.014
C14   -0.009     -0.019     0.027      1.355   -0.735  -0.769
H15   -0.014     -0.003     -0.008     0.436   2.522   1.768
H16   0.005      -0.001     0.002      0.920   2.179   0.081
H17   0.001      -0.019     -0.007     0.846   3.876   0.673
H18   -1.089     -1.329     3.407      -2.020  0.947   1.288
H19   0.011      0.061      0.007      -1.264  1.862   -1.984
H20   0.006      0.009      -0.018     -2.350  -1.191  0.352
H21   -0.011     -0.024     -0.010     -2.927  -1.145  -1.319
H22   0.004      0.002      -0.006     -1.185  -2.875  -1.031
H23   0.006      -0.001     -0.008     -0.679  -1.632  -2.169
H24   -0.003     0.002      -0.002     -0.298  -2.781  1.356
H25   -0.003     0.000      -0.010     1.676   -2.287  2.748
H26   -0.012     0.004      -0.004     3.459   -0.797  1.892
H27   0.005      0.003      0.001      3.250   0.189   -0.370
H28   0.007      -0.001     -0.001     1.260   -0.298  -1.755

## CCCC(=O)N(C)C

Energy above the relaxed shape: 3.457 eV

atom  Fx (eV/Å)  Fy (eV/Å)  Fz (eV/Å)  x (Å)   y (Å)   z (Å)
C1    2.501      -2.944     -3.286     0.061   1.702   2.437
C2    -9.665     0.766      0.073      0.756   1.928   0.959
C3    -1.118     -1.899     7.551      0.001   1.040   -0.186
C4    -0.205     1.474      0.311      0.537   -0.428  -0.097
O5    -3.373     -0.423     -3.019     1.508   -0.679  0.680
N6    5.590      2.428      4.922      -0.314  -1.330  -0.883
C7    -7.081     2.877      -1.901     -1.049  -0.925  -1.922
C8    -0.711     -3.013     -3.819     0.254   -2.572  -0.936
H9    0.571      1.179      1.061      0.610   2.210   3.166
H10   -0.638     -0.213     0.178      -0.977  1.941   2.412
H11   -1.447     1.327      0.328      0.386   0.605   2.568
H12   0.746      0.256      -0.037     0.438   2.934   0.680
H13   6.545      -0.925     0.190      1.691   1.805   1.089
H14   0.305      1.596      -4.082     0.086   1.564   -1.021
H15   2.978      0.006      -1.140     -1.185  1.026   0.176
H16   1.477      -2.157     -0.456     -1.687  0.064   -1.637
H17   2.170      1.221      0.099      -1.967  -1.672  -2.099
H18   0.804      -0.486     -0.443     -0.630  -0.623  -2.867
H19   -0.460     1.027      -0.276     0.966   -2.866  -1.744
H20   -0.549     -1.479     -0.010     -0.588  -3.199  -1.081
H21   1.560      -0.619     3.760      0.782   -2.865  -0.145

## CN(C)[C@@H](C=O)/C=C/P(C)C

Energy above the relaxed shape: 2.197 eV

atom  Fx (eV/Å)  Fy (eV/Å)  Fz (eV/Å)  x (Å)   y (Å)   z (Å)
C1    -0.641     3.273      -1.313     -2.317  -2.838  -0.379
N2    -1.247     -0.275     1.749      -1.413  -1.774  -0.965
C3    2.032      0.370      -1.388     -2.269  -0.629  -1.357
C4    -0.179     -4.119     -2.144     -0.514  -1.303  0.149
C5    -0.365     -0.044     0.036      0.375   -2.536  0.544
O6    0.168      -0.147     -1.231     0.581   -2.786  1.715
C7    2.314      7.031      5.016      0.371   -0.362  -0.425
C8    0.999      -3.796     -6.907     0.744   0.816   0.429
P9    -0.700     -1.645     1.731      1.957   2.039   -0.364
C10   -6.455     0.237      0.718      3.182   2.078   1.086
C11   0.628      2.103      -2.099     0.979   3.506   0.038
H12   1.715      -2.399     1.040      -1.768  -3.645  -0.111
H13   -0.461     -0.184     -0.778     -3.017  -3.151  -1.118
H14   0.070      0.085      0.415      -2.909  -2.453  0.447
H15   -0.064     0.284      0.220      -2.839  -0.225  -0.527
H16   -0.265     0.091      -0.155     -2.937  -0.997  -2.124
H17   -1.491     -1.218     1.043      -1.570  0.168   -1.847
H18   -0.579     0.761      0.915      -1.030  -1.046  1.036
H19   -0.393     0.788      1.341      0.776   -3.154  -0.359
H20   0.273      -0.417     -1.213     0.870   -0.450  -1.343
H21   -0.979     0.389      2.244      0.341   0.891   1.368
H22   1.733      -3.075     0.498      3.698   1.220   1.112
H23   3.570      4.186      -0.990     3.738   2.857   0.913
H24   0.838      -0.973     -0.771     2.573   2.371   1.998
H25   -0.899     -1.109     0.787      1.611   4.422   -0.257
H26   0.340      -0.284     -0.002     0.098   3.584   -0.619
H27   0.037      0.087      1.236      0.593   3.576   1.020

## COC(=O)/C=C\C=C\[SiH3]

Energy above the relaxed shape: 0.160 eV

atom  Fx (eV/Å)  Fy (eV/Å)  Fz (eV/Å)  x (Å)   y (Å)   z (Å)
C1    -0.012     0.007      -0.012     -3.482  -0.206  -2.018
O2    -0.001     0.007      0.010      -3.050  0.048   -0.679
C3    -0.011     0.005      0.009      -1.714  0.030   -0.516
O4    0.016      -0.004     -0.001     -0.945  -0.184  -1.422
C5    0.054      -0.009     -0.008     -1.379  0.305   0.895
C6    -0.027     0.000      -0.011     -0.134  0.324   1.406
C7    -0.027     -0.006     -0.004     1.116   0.083   0.703
C8    0.089      -0.030     0.017      2.301   0.126   1.341
Si9   0.804      -1.396     0.756      3.920   -0.181  0.487
H10   -0.001     -0.003     -0.004     -3.145  -1.186  -2.344
H11   0.005      -0.004     0.002      -4.565  -0.162  -1.988
H12   0.003      -0.003     0.001      -3.086  0.548   -2.693
H13   -0.018     0.002      0.013      -2.223  0.496   1.540
H14   0.001      0.003      -0.003     -0.039  0.538   2.465
H15   -0.002     -0.005     -0.022     1.056   -0.136  -0.353
H16   0.002      0.002      0.013      2.291   0.352   2.404
H17   0.020      -0.029     0.031      3.662   -0.461  -0.938
H18   -0.909     1.513      -0.809     4.685   -1.445  1.163
H19   0.015      -0.049     0.021      4.800   0.999   0.610

## Cl[C@@H]1O[C@H]1c1cccs1

Energy above the relaxed shape: 3.634 eV

atom  Fx (eV/Å)  Fy (eV/Å)  Fz (eV/Å)  x (Å)   y (Å)   z (Å)
Cl1   0.479      -1.018     1.126      -2.384  3.212   -0.727
C2    8.704      4.857      -6.941     -1.532  1.881   0.195
O3    -2.807     -1.128     -1.290     -0.163  2.193   0.592
C4    -3.118     3.360      5.430      -0.199  1.279   -0.707
C5    -0.450     0.888      -4.336     0.319   0.021   -0.321
C6    -0.305     1.515      -2.286     0.486   -0.501  0.887
C7    3.269      -12.688    -1.689     0.922   -1.710  0.767
C8    -0.873     2.953      -0.773     1.079   -2.284  -0.540
S9    0.583      -0.704     2.883      0.620   -1.003  -1.732
H10   -3.968     -4.156     3.725      -2.106  1.285   0.660
H11   0.000      0.125      -1.239     0.148   1.927   -1.460
H12   -1.204     2.627      4.379      0.219   -0.122  1.741
H13   -0.429     3.388      -0.141     1.085   -2.726  1.413
H14   0.118      -0.018     1.152      1.332   -3.208  -1.058